**Calculated torsional energies (isolated molecules, the rest relaxed at each angle, atoms numbered as in the SMILES, hydrogens last, machine-learned potential, ±0.4 kJ/mol)**

C[C@@](N)([SiH3])C#N

| C1-C2-N3-H10 angle (degrees) | energy (kJ/mol) |
| --- | --- |
| -150 | 11 |
| -120 | 14 |
| -90 | 7 |
| -60 | 0 |
| -30 | 5 |
| 0 | 13 |
| 30 | 10 |
| 60 | 7 |
| 90 | 13 |
| 120 | 17 |
| 150 | 13 |
| 180 | 9 |

ClCCc1cccc(Br)c1

| C2-C3-C4-C5 angle (degrees) | energy (kJ/mol) |
| --- | --- |
| -150 | 6 |
| -120 | 2 |
| -90 | 0 |
| -60 | 2 |
| -30 | 7 |
| 0 | 7 |
| 30 | 7 |
| 60 | 2 |
| 90 | 0 |
| 120 | 2 |
| 150 | 6 |
| 180 | 7 |